## Conformers (computed, isolated molecules, atoms numbered as in the SMILES, hydrogens last, ±0.1 kcal/mol)

### CCCSC(=O)CC1CC1

conformer: shape | ΔE (kcal/mol)
- 1: C1-C2-C3-S4 179°; C2-C3-S4-C5 -82°; C3-S4-C5-O6 -2°; S4-C5-C7-C8 -111°; C5-C7-C8-C9 83° | 0.00
- 2: C1-C2-C3-S4 -179°; C2-C3-S4-C5 81°; C3-S4-C5-O6 0°; S4-C5-C7-C8 -114°; C5-C7-C8-C9 84° | 0.09
- 3: C1-C2-C3-S4 67°; C2-C3-S4-C5 84°; C3-S4-C5-O6 0°; S4-C5-C7-C8 -111°; C5-C7-C8-C9 84° | 0.30
- 4: C1-C2-C3-S4 178°; C2-C3-S4-C5 82°; C3-S4-C5-O6 -1°; S4-C5-C7-C8 -88°; C5-C7-C8-C9 -148° | 0.46
- 5: C1-C2-C3-S4 -65°; C2-C3-S4-C5 98°; C3-S4-C5-O6 3°; S4-C5-C7-C8 -134°; C5-C7-C8-C9 157° | 0.50

### CC[C@]1(/C(=N\O)SC)CSc2cc(C)ccc21

- 1: C1-C2-C3-C4 -179°; C2-C3-C4-N5 -65°; C4-N5-O6-H23 -180°; C3-C4-S7-C8 -178° | 0.00
- 2: C1-C2-C3-C4 -179°; C2-C3-C4-N5 177°; C4-N5-O6-H23 -177°; C3-C4-S7-C8 180° | 0.57
- 3: C1-C2-C3-C4 -73°; C2-C3-C4-N5 172°; C4-N5-O6-H23 -178°; C3-C4-S7-C8 -175° | 1.03
- 4: C1-C2-C3-C4 -51°; C2-C3-C4-N5 -48°; C4-N5-O6-H23 -180°; C3-C4-S7-C8 169° | 1.23

### CN(C)[C@H]1CC[C@H](CCCc2cc3c(cn2)CCCC3)S1

- 1: C1-N2-C4-C5 -67°; C6-C7-C8-C9 178°; C7-C8-C9-C10 -178°; C8-C9-C10-C11 63°; C9-C10-C11-C12 -117° | 0.00
- 2: C1-N2-C4-C5 -66°; C6-C7-C8-C9 64°; C7-C8-C9-C10 60°; C8-C9-C10-C11 56°; C9-C10-C11-C12 -115° | 0.41
- 3: C1-N2-C4-C5 -57°; C6-C7-C8-C9 177°; C7-C8-C9-C10 179°; C8-C9-C10-C11 177°; C9-C10-C11-C12 103° | 0.54
- 4: C1-N2-C4-C5 -65°; C6-C7-C8-C9 163°; C7-C8-C9-C10 73°; C8-C9-C10-C11 66°; C9-C10-C11-C12 -121° | 0.75
- 5: C1-N2-C4-C5 170°; C6-C7-C8-C9 65°; C7-C8-C9-C10 178°; C8-C9-C10-C11 -176°; C9-C10-C11-C12 -103° | 0.77